**Geometry, calculated (gas phase, Å, at the energy minimum)**

CC(=O)NC(=O)c1ccc2c(c1)[C@@H](NC[C@H]1CS1)N2, C13H15N3O2S:

Rotational constants (GHz): 0.821, 0.124, 0.113

34
CC(=O)NC(=O)c1ccc2c(c1)[C@@H](NC[C@H]1CS1)N2 C13H15N3O2S
C -1.438 1.996 3.137
C 0.435 -0.190 -0.839
H -0.363 2.622 6.367
H 2.955 -1.750 -5.033
O 0.887 -2.346 -3.726
H 1.139 0.602 -1.050
C 2.030 0.159 -4.742
H -2.234 1.303 3.438
N -1.502 -0.794 1.919
C -1.101 -1.318 0.667
O 2.305 1.314 -4.987
H -2.000 -3.201 0.040
H -1.944 1.896 5.802
H -1.442 -1.389 2.737
H 1.082 0.735 -3.068
C 0.178 -1.236 -1.750
H 1.559 -1.467 -6.035
H -1.533 1.823 1.116
H -0.799 -3.076 -2.150
H 0.457 2.662 4.023
C 0.815 -1.311 -3.097
C 2.439 -0.988 -5.612
S -0.012 0.515 5.128
N 1.304 -0.105 -3.577
C -0.672 -2.296 -1.412
N -0.857 1.642 1.847
C -0.219 -0.286 0.363
C -0.413 2.054 4.235
H 0.403 0.101 2.428
C -0.883 2.020 5.636
H -1.877 2.990 3.031
C -0.429 0.287 1.751
C -1.344 -2.375 -0.189
H 3.076 -0.594 -6.397

CC(=O)NC(=O)c1cccc(Oc2ccccc2S)c1, C15H13NO3S:

Rotational constants (GHz): 0.502, 0.171, 0.149

33
CC(=O)NC(=O)c1cccc(Oc2ccccc2S)c1 C15H13NO3S
C 1.395 1.675 1.867
H -4.108 -1.217 -1.848
C 1.304 2.831 1.092
H 0.334 4.732 0.903
H 3.125 2.096 -0.138
H -3.259 -0.791 -3.307
C 0.602 -0.297 0.086
H 3.193 -3.014 -0.835
H -0.849 2.391 4.292
C 0.411 3.828 1.490
C -0.365 3.668 2.630
C -0.252 2.514 3.400
O -2.993 -3.880 -2.889
C 2.464 -2.261 -0.572
C 2.806 -1.260 0.322
N -1.583 -2.458 -1.894
O -1.785 -0.250 -1.340
C -1.124 -1.266 -1.366
H 0.745 0.607 3.588
H 0.963 -3.072 -1.859
H -0.130 0.465 0.310
H -4.571 -2.009 -3.382
C 1.192 -2.300 -1.138
O 2.298 0.683 1.525
C -3.749 -1.615 -2.794
H -1.017 -3.282 -1.770
C 0.262 -1.320 -0.801
S 2.242 3.070 -0.376
H 3.786 -1.218 0.774
C 0.634 1.517 3.015
H -1.051 4.450 2.921
C 1.870 -0.279 0.644
C -2.790 -2.737 -2.548

CC(=O)NC(=O)n1ncnn1, C4H5N5O2:

Rotational constants (GHz): 3.065, 0.658, 0.544

16
CC(=O)NC(=O)n1ncnn1 C4H5N5O2
C 1.128 2.156 -2.618
C -0.857 -1.669 1.123
N 0.480 0.927 -1.122
C 0.187 0.388 0.190
N 0.582 1.067 -3.220
C -0.647 -1.216 2.533
H -0.582 -1.186 -0.852
H -1.153 -0.269 2.709
N 0.176 0.297 -2.259
H 1.557 2.980 -3.156
O 0.475 1.001 1.172
H -1.039 -1.987 3.186
N 1.079 2.096 -1.302
O -1.377 -2.710 0.812
N -0.418 -0.828 0.079
H 0.409 -1.046 2.726

CC(=O)N[C@@H](B(O)O)[C@@H]1C[C@@H](C(=O)O)O[C@](Cl)(B(O)O)N1, C8H15B2ClN2O8:

Rotational constants (GHz): 0.321, 0.249, 0.168

36
CC(=O)N[C@@H](B(O)O)[C@@H]1C[C@@H](C(=O)O)O[C@](Cl)(B(O)O)N1 C8H15B2ClN2O8
O -1.962 -0.373 3.088
H -2.149 -1.659 -3.516
H 2.938 3.592 0.465
H 1.301 3.505 -0.226
O 2.777 1.275 1.662
C 0.157 0.280 1.861
H 1.012 0.007 2.488
N -1.314 -0.600 0.123
C 1.898 1.826 1.025
H -2.159 -0.671 0.677
H 0.690 0.490 -1.325
C 0.765 -0.596 -1.405
H -0.072 1.876 0.490
H -4.770 -1.055 -1.453
H 2.603 2.479 -0.858
N 0.580 1.479 1.145
C 1.878 -0.909 -2.379
H -0.521 2.440 3.137
B -1.056 0.608 2.832
C -0.115 -0.895 0.923
O -2.996 -1.484 -3.096
C -1.452 -1.310 -1.063
B -2.872 -1.282 -1.766
O -0.440 -1.097 -1.962
O -1.210 1.829 3.408
H 1.151 -2.278 -0.157
C 2.187 2.932 0.042
H -0.303 -1.779 1.537
O -3.939 -1.007 -0.977
O 2.954 -0.145 -2.091
Cl -1.450 -3.264 -0.689
O 1.846 -1.710 -3.267
H -2.639 -0.094 3.708
H 1.979 -0.798 0.355
H 3.654 -0.414 -2.699
C 1.046 -1.201 -0.035

CC(=O)N[C@@H](B(O)O)[C@@H]1C[C@H](C(=O)O)O[C@](Cl)(B(O)O)N1, C8H15B2ClN2O8:

Rotational constants (GHz): 0.334, 0.195, 0.176

36
CC(=O)N[C@@H](B(O)O)[C@@H]1C[C@H](C(=O)O)O[C@](Cl)(B(O)O)N1 C8H15B2ClN2O8
O 1.292 1.091 1.959
H -1.139 -0.525 -3.009
H 0.976 4.780 -0.044
C -0.341 -0.277 0.097
H -4.559 -1.121 -2.918
O 2.277 3.461 1.299
C 0.486 1.850 1.071
Cl -0.779 0.058 3.284
H 1.212 0.971 -0.738
H 1.960 -1.469 -0.223
C -0.431 -1.191 -1.134
H -3.221 -0.478 -3.899
O 1.671 -2.219 3.405
H -0.424 1.645 -0.868
O 2.655 -0.150 4.012
H 2.634 0.781 3.770
H -0.772 -2.166 -0.760
C -2.759 -0.900 -1.818
N -1.432 -0.708 -2.065
B 0.969 -1.401 -1.859
H 1.858 -1.532 -3.577
N 0.532 -0.928 1.084
O -3.157 -1.356 -0.761
H -4.034 0.548 -2.710
H 2.259 -2.583 4.070
C -3.694 -0.466 -2.919
H -0.470 2.069 1.555
H 0.166 -1.832 1.364
C 1.209 3.157 0.849
O 0.473 3.962 0.056
O 0.976 -1.394 -3.223
O 2.122 -1.574 -1.174
H -1.347 -0.150 0.506
C 0.254 1.087 -0.224
B 1.772 -0.874 3.294
C 0.807 -0.164 2.245